Acidities of CC#CCC(=O)N(C)CCCO (computed, isolated molecules, 298.15 K, machine-learned potential, ±0.02 eV)

ion formed: atom; deprotonation enthalpy (eV)
- CC#C[CH-]C(=O)N(C)CCCO: C; 15.808
- CC#CCC(=O)N(C)CCC[O-]: O; 15.855